Calculated forces (kJ/mol/nm, ±9) and positions (nm), distorted molecules. Atoms in the order of the SMILES, hydrogens last

## Nc1ccc(CC(=O)/N=C/S)cc1

Energy above the relaxed shape: 417.0 kJ/mol

atom,Fx (kJ/mol/nm),Fy (kJ/mol/nm),Fz (kJ/mol/nm),x (nm),y (nm),z (nm)
N1,-1572,-3428,-740,-0.3231,0.0751,-0.1779
C2,-4844,-1103,-6009,-0.2247,0.0422,-0.0753
C3,2103,9987,5013,-0.1759,0.1384,-0.0125
C4,2953,-2976,-66,-0.0836,0.1322,0.0916
C5,-2330,-5676,1454,-0.0180,0.0116,0.0941
C6,-76,6054,-1236,0.0883,-0.0318,0.1973
C7,4922,2494,1208,0.2153,-0.0081,0.1237
O8,-3249,-3246,-1729,0.2993,0.0839,0.1608
N9,-403,3694,-918,0.2560,-0.1049,0.0176
C10,-106,-5166,1558,0.2972,-0.0330,-0.0876
S11,-263,1197,251,0.3613,-0.1277,-0.2251
C12,3231,6624,1124,-0.0914,-0.1185,0.0299
C13,-2194,-5024,-1071,-0.1726,-0.0813,-0.0677
H14,2212,3170,1019,-0.3907,-0.0139,-0.2042
H15,480,-848,353,-0.3769,0.1620,-0.1682
H16,-827,-1651,-610,-0.1984,0.2498,-0.0229
H17,-874,1096,-662,-0.0335,0.1982,0.1621
H18,332,-1818,-959,0.0837,0.0467,0.2825
H19,-715,-3518,1278,0.0919,-0.1295,0.2180
H20,-14,1820,-106,0.3054,0.0703,-0.0906
H21,-85,-227,227,0.3331,-0.2450,-0.1702
H22,959,-2416,370,-0.0472,-0.2091,0.0415
H23,360,962,252,-0.2207,-0.1649,-0.1255

## Cc1ccc(C[C@](N)(C#N)CCl)cc1

Energy above the relaxed shape: 124.9 kJ/mol

atom,Fx (kJ/mol/nm),Fy (kJ/mol/nm),Fz (kJ/mol/nm),x (nm),y (nm),z (nm)
C1,1520,2088,7855,0.0193,-0.3934,-0.1903
C2,926,-769,-2627,-0.0117,-0.2518,-0.1256
C3,-537,238,1646,0.0108,-0.1358,-0.2048
C4,-444,-1404,-1808,-0.0131,-0.0074,-0.1485
C5,419,1931,868,-0.0697,0.0020,-0.0221
C6,1080,-1947,-389,-0.0977,0.1437,0.0360
C7,64,2028,110,0.0278,0.1961,0.1064
N8,-2819,3346,1407,0.1420,0.2023,0.0138
C9,314,-1238,742,0.0582,0.1200,0.2314
N10,-460,1138,-1273,0.0861,0.0514,0.3225
C11,-933,-1672,-66,-0.0080,0.3453,0.1525
Cl12,779,513,358,0.1216,0.4183,0.2407
C13,-908,-1284,461,-0.0814,-0.1087,0.0585
C14,-891,-111,3262,-0.0563,-0.2376,0.0015
H15,-852,-6,-6508,0.0112,-0.3925,-0.2850
H16,-590,-25,-230,0.1246,-0.4159,-0.1629
H17,-462,-755,-35,-0.0428,-0.4628,-0.1387
H18,274,353,-339,0.0391,-0.1527,-0.3067
H19,158,-176,377,-0.0071,0.0799,-0.2141
H20,-593,66,299,-0.1764,0.1372,0.1083
H21,-82,427,-134,-0.1235,0.2088,-0.0457
H22,1180,-3790,-1269,0.1648,0.1167,-0.0159
H23,1125,437,458,0.2166,0.2469,0.0599
H24,228,-68,-236,-0.0352,0.4067,0.0676
H25,412,-58,-304,-0.0952,0.3404,0.2202
H26,684,-331,-1403,-0.1240,-0.0972,0.1631
H27,408,1070,-1222,-0.0766,-0.3259,0.0710

## O=C(CCC(=O)C1CCC1)c1ccccc1

Energy above the relaxed shape: 48.0 kJ/mol

atom,Fx (kJ/mol/nm),Fy (kJ/mol/nm),Fz (kJ/mol/nm),x (nm),y (nm),z (nm)
O1,160,272,-499,0.0374,0.0934,-0.0591
C2,-176,-1351,1238,0.0084,0.0991,0.0579
C3,1349,1547,-1432,0.0573,-0.0095,0.1568
C4,1049,113,51,0.1344,-0.1139,0.0814
C5,-1778,-397,211,0.0481,-0.1944,-0.0104
O6,1508,98,-360,-0.0738,-0.2018,0.0095
C7,-1285,966,-817,0.1155,-0.2658,-0.1231
C8,2146,-1224,383,0.0270,-0.3455,-0.2234
C9,-1212,0,-367,0.1162,-0.2862,-0.3363
C10,-643,-1717,1034,0.1581,-0.1725,-0.2442
C11,-732,2461,-1526,-0.0797,0.2018,0.1148
C12,100,32,21,-0.1125,0.2148,0.2490
C13,-899,951,564,-0.1904,0.3191,0.2952
C14,-24,-796,1864,-0.2394,0.4153,0.2049
C15,338,451,-1443,-0.2092,0.4048,0.0730
C16,566,-1802,1190,-0.1278,0.3050,0.0244
H17,-1272,-582,815,-0.0245,-0.0511,0.2064
H18,-81,-156,135,0.1223,0.0422,0.2280
H19,-553,-148,198,0.2201,-0.0706,0.0258
H20,-11,-210,-17,0.1797,-0.1825,0.1532
H21,1029,-669,344,0.1978,-0.3206,-0.0865
H22,-1319,437,-84,-0.0707,-0.3076,-0.2213
H23,-155,1044,-159,0.0281,-0.4572,-0.2109
H24,38,-7,-61,0.0647,-0.2580,-0.4279
H25,503,-185,-21,0.1956,-0.3539,-0.3613
H26,1813,489,-95,0.2570,-0.1410,-0.2447
H27,-904,920,-207,0.0957,-0.0878,-0.2468
H28,270,-691,377,-0.0748,0.1477,0.3220
H29,394,-182,-1035,-0.2175,0.3281,0.4031
H30,-107,183,105,-0.3019,0.4952,0.2403
H31,-87,99,-275,-0.2454,0.4811,0.0065
H32,-27,52,-130,-0.0996,0.2974,-0.0791

## C=C[C@H](C=O)C[C@@H](C=C)C(=C)C

Energy above the relaxed shape: 950.7 kJ/mol

atom,Fx (kJ/mol/nm),Fy (kJ/mol/nm),Fz (kJ/mol/nm),x (nm),y (nm),z (nm)
C1,6506,-1967,-7480,0.1369,0.2285,0.2002
C2,-1043,3020,3467,0.1778,0.1254,0.1052
C3,1222,-168,5495,0.1144,-0.0093,0.0938
C4,-810,-2001,-13620,0.2073,-0.1153,0.1890
O5,-1606,1737,3685,0.2659,-0.1980,0.1089
C6,-17309,-3799,11253,0.1058,-0.0610,-0.0439
C7,-1692,496,196,-0.0215,0.0162,-0.0930
C8,-5971,13001,4856,-0.0695,-0.0312,-0.2278
C9,6096,-11467,-6553,-0.0121,-0.1160,-0.2856
C10,2864,-4672,-1598,-0.1510,0.0322,-0.0049
C11,-4930,4375,2977,-0.1985,0.1395,0.0414
C12,-3188,-6266,3235,-0.2161,-0.0925,0.0175
H13,-647,-522,950,0.1938,0.3212,0.1775
H14,-4411,-294,3318,0.0598,0.2235,0.2579
H15,-364,-297,-143,0.2684,0.1510,0.0494
H16,863,-232,-1941,0.0214,-0.0025,0.1636
H17,2369,1295,7520,0.2443,-0.0991,0.2734
H18,1184,1293,-1218,0.0682,-0.1684,-0.0215
H19,13035,1799,-9637,0.1732,-0.0502,-0.0941
H20,915,1352,-1446,0.0022,0.1186,-0.0791
H21,1825,-2322,2405,-0.1445,0.0483,-0.2978
H22,-898,1628,-270,0.0599,-0.1970,-0.2487
H23,122,-615,-1226,-0.0480,-0.1337,-0.3832
H24,480,87,305,-0.1695,0.2392,0.0121
H25,3077,79,-2078,-0.3055,0.1360,0.1104
H26,-1742,2600,-2217,-0.1464,-0.1799,0.0966
H27,541,2159,2209,-0.2398,-0.1659,-0.0779
H28,3508,-299,-2446,-0.3350,-0.0817,0.0938

## C=C(Cl)CO/C=C/[Si](C)(C)C

Energy above the relaxed shape: 100.7 kJ/mol

atom,Fx (kJ/mol/nm),Fy (kJ/mol/nm),Fz (kJ/mol/nm),x (nm),y (nm),z (nm)
C1,5,-5,4,-0.2192,-0.3314,-0.2806
C2,-13,14,3,-0.1148,-0.3451,-0.2000
Cl3,3,9,0,-0.0339,-0.4975,-0.1815
C4,76,-81,27,-0.0520,-0.2386,-0.1160
O5,-137,507,60,-0.1235,-0.1185,-0.1341
C6,-2368,2868,-879,-0.0782,-0.0113,-0.0640
C7,-206,275,-71,0.0267,-0.0046,0.0189
Si8,-30,48,-9,0.0730,0.1526,0.1059
C9,13,-8,5,0.2420,0.2082,0.0487
C10,4,2,15,0.0784,0.1214,0.2900
C11,46,41,20,-0.0532,0.2850,0.0675
H12,1,-2,-2,-0.2572,-0.4148,-0.3373
H13,-3,5,2,-0.2664,-0.2348,-0.2891
H14,-1,6,0,0.0527,-0.2259,-0.1453
H15,-1,3,1,-0.0539,-0.2689,-0.0108
H16,2676,-3650,861,-0.1606,0.0994,-0.0910
H17,-48,-22,-43,0.0865,-0.0937,0.0354
H18,-8,7,-2,0.3169,0.1306,0.0658
H19,2,-4,1,0.2416,0.2311,-0.0579
H20,-4,-2,-3,0.2741,0.2976,0.1024
H21,3,0,-6,-0.0194,0.0914,0.3278
H22,-4,-1,-4,0.1095,0.2110,0.3440
H23,-1,-5,-1,0.1493,0.0421,0.3142
H24,5,0,7,-0.0573,0.3071,-0.0392
H25,-17,-5,6,-0.1530,0.2559,0.1002
H26,7,-1,7,-0.0271,0.3775,0.1192

## CC#C[C@@H]1CC[C@@H](CCl)CC1

Energy above the relaxed shape: 134.5 kJ/mol

atom,Fx (kJ/mol/nm),Fy (kJ/mol/nm),Fz (kJ/mol/nm),x (nm),y (nm),z (nm)
C1,144,628,3308,-0.4766,-0.0073,-0.0916
C2,-9642,-885,-339,-0.3297,0.0029,-0.0809
C3,10888,714,901,-0.2176,0.0184,-0.0870
C4,-154,802,-1479,-0.0670,0.0218,-0.0615
C5,-537,1263,641,-0.0005,-0.1181,-0.0452
C6,-2215,722,-2078,0.1523,-0.1062,-0.0315
C7,-820,-590,1736,0.1944,-0.0133,0.0741
C8,2264,140,-937,0.3400,-0.0021,0.0879
Cl9,-238,16,121,0.4252,-0.1560,0.1277
C10,-3740,-1482,1004,0.1378,0.1234,0.0559
C11,1082,-1200,156,-0.0229,0.1181,0.0521
H12,-276,457,-644,-0.5162,0.0461,-0.1742
H13,810,-660,-2115,-0.5236,0.0346,0.0094
H14,-204,-536,-218,-0.5063,-0.1101,-0.0942
H15,-512,-572,787,-0.0203,0.0685,-0.1544
H16,313,-261,-1230,-0.0365,-0.1851,-0.1197
H17,-174,-95,1286,-0.0441,-0.1659,0.0395
H18,1045,-1847,364,0.1891,-0.2019,-0.0199
H19,585,145,-329,0.1824,-0.0701,-0.1291
H20,249,322,52,0.1528,-0.0571,0.1667
H21,-80,48,224,0.3709,0.0692,0.1630
H22,-570,-82,640,0.3893,0.0281,-0.0079
H23,806,1114,1570,0.1582,0.1875,0.1346
H24,924,1338,-2665,0.1746,0.1632,-0.0298
H25,133,343,-762,-0.0569,0.0795,0.1516
H26,-85,157,9,-0.0633,0.2173,0.0361

## O=[N+]([O-])[C@@H]1CC[C@@H](c2cccs2)CC1

Energy above the relaxed shape: 296.1 kJ/mol

atom,Fx (kJ/mol/nm),Fy (kJ/mol/nm),Fz (kJ/mol/nm),x (nm),y (nm),z (nm)
O1,21,-977,-742,-0.1170,0.1933,-0.3603
N2,-549,2129,1540,-0.1034,0.0695,-0.3654
O3,-344,-478,-1616,-0.1250,-0.0032,-0.4578
C4,-2067,8,2676,-0.0606,0.0081,-0.2409
C5,2508,1822,-2981,-0.1733,0.0306,-0.1196
C6,5695,-5152,-6760,-0.1288,-0.0200,0.0107
C7,3404,-2033,24,0.0042,0.0270,0.0488
C8,-1593,3295,-190,0.0540,-0.0346,0.1794
C9,-213,-789,-4135,0.0700,0.0409,0.2976
C10,1058,6561,8247,0.1122,-0.0457,0.3917
C11,393,-8434,-316,0.1226,-0.1680,0.3658
S12,432,-1046,-58,0.0737,-0.1978,0.2036
C13,-3755,-272,-1720,0.1206,-0.0023,-0.0593
C14,2936,-2026,2299,0.0692,0.0629,-0.2025
H15,412,-1463,-310,-0.0625,-0.0948,-0.2600
H16,-344,603,179,-0.1765,0.1383,-0.1184
H17,-1351,-763,-196,-0.2645,-0.0030,-0.1583
H18,-413,1510,372,-0.1158,-0.1356,-0.0035
H19,-6183,1210,6420,-0.1945,-0.0104,0.0743
H20,148,2106,501,0.0008,0.1301,0.0584
H21,-192,739,226,0.0681,0.1464,0.2984
H22,-333,-1336,-2697,0.1323,-0.0010,0.5040
H23,-122,1716,-1037,0.1411,-0.2592,0.4325
H24,733,352,49,0.2121,0.0383,-0.0239
H25,79,947,433,0.1285,-0.1130,-0.0780
H26,-152,1570,30,0.0662,0.1666,-0.1899
H27,-211,200,-235,0.1483,0.0367,-0.2733